Geometry of NC(=O)[C@@H](O)/C=C\C(=O)B(O)O, C5H8BNO5, computed (gas phase, Å, at the energy minimum)

Rotational constants (GHz): 2.072, 0.444, 0.402

20
C5H8BNO5
O -0.2548 -2.9936 -0.7608
O 1.0331 1.0588 -0.2888
H -2.1807 0.7948 0.2899
H -1.9023 -1.5733 0.4524
H 2.2350 -1.2218 2.3959
C -0.1764 1.3102 -0.3544
O -1.8700 3.1258 -0.9774
O 0.4208 3.5240 -1.4368
O 1.0052 -3.2356 1.4952
C -1.0530 -0.9658 0.1622
H 0.0111 -3.6712 -0.1188
N 1.6484 -1.0582 1.5988
C -1.2072 0.3674 0.0897
B -0.5738 2.7434 -0.9652
H 1.6542 -0.1735 1.1136
H 0.7927 -1.2321 -0.8906
C 0.1574 -1.7811 -0.1926
H 1.2669 3.0771 -1.3214
C 0.9893 -2.0953 1.0628
H -1.9958 4.0002 -1.3537